# Vibrations, computed (gas phase, harmonic)

## CCc1cccc(S(=O)(=O)NCC#N)c1, C10H12N2O2S

Frequencies (harmonic, cm-1): 22, 33, 42, 57, 113, 133, 160, 199, 224, 226, 283, 310, 330, 345, 352, 393, 439, 458, 498, 532, 561, 583, 622, 630, 706, 709, 790, 808, 815, 866, 907, 924, 941, 994, 1002, 1012, 1017, 1073, 1095, 1112, 1126, 1129, 1187, 1200, 1246, 1267, 1273, 1325, 1343, 1364, 1370, 1404, 1418, 1461, 1468, 1478, 1494, 1504, 1510, 1517, 1627, 1648, 2291, 3041, 3045, 3083, 3088, 3120, 3126, 3133, 3178, 3190, 3198, 3212, 3574
Zero-point energy: 132.9 kcal/mol
Entropy at 298.15 K (vibrations below 60 cm^-1 counted as 60): 509.3 J/(mol K)
Rotational constants (GHz): 0.796, 0.445, 0.379

## CCc1cccc(S(=O)(=O)NCC(F)(F)F)c1, C10H12F3NO2S

Frequencies (harmonic, cm-1): 16, 22, 26, 45, 69, 100, 132, 157, 193, 208, 229, 284, 298, 307, 318, 350, 365, 372, 429, 453, 496, 517, 536, 543, 584, 600, 624, 666, 703, 711, 792, 811, 834, 849, 869, 913, 943, 981, 993, 1003, 1016, 1071, 1093, 1113, 1128, 1164, 1183, 1186, 1192, 1210, 1247, 1273, 1294, 1323, 1328, 1341, 1361, 1403, 1415, 1419, 1463, 1483, 1487, 1496, 1505, 1513, 1519, 1627, 1650, 3039, 3047, 3078, 3088, 3120, 3122, 3146, 3175, 3182, 3200, 3220, 3624
Zero-point energy: 137.1 kcal/mol
Entropy at 298.15 K (vibrations below 60 cm^-1 counted as 60): 547.0 J/(mol K)
Rotational constants (GHz): 0.582, 0.297, 0.252

## CCc1cccc(S(=O)(=O)NCC=O)c1, C10H13NO3S

Frequencies (harmonic, cm-1): 22, 35, 43, 68, 105, 139, 155, 164, 224, 227, 236, 295, 320, 333, 348, 403, 445, 477, 502, 538, 579, 619, 647, 696, 710, 713, 734, 794, 814, 860, 896, 915, 917, 944, 992, 1002, 1016, 1071, 1093, 1094, 1112, 1128, 1158, 1184, 1201, 1247, 1253, 1272, 1328, 1341, 1346, 1360, 1401, 1407, 1416, 1457, 1465, 1485, 1496, 1504, 1512, 1518, 1625, 1649, 1782, 2960, 3033, 3039, 3047, 3089, 3096, 3119, 3124, 3173, 3185, 3196, 3214, 3530
Zero-point energy: 139.6 kcal/mol
Entropy at 298.15 K (vibrations below 60 cm^-1 counted as 60): 512.2 J/(mol K)
Rotational constants (GHz): 0.800, 0.425, 0.379

## CCc1cccc(S(=O)(=O)NCCl)c1, C9H12ClNO2S

Frequencies (harmonic, cm-1): 23, 34, 43, 62, 122, 139, 159, 229, 240, 253, 289, 325, 342, 363, 417, 445, 474, 524, 526, 554, 601, 621, 684, 706, 711, 792, 796, 811, 865, 922, 940, 992, 997, 1001, 1016, 1072, 1093, 1112, 1127, 1150, 1186, 1200, 1244, 1247, 1272, 1328, 1332, 1342, 1362, 1406, 1415, 1460, 1467, 1495, 1496, 1504, 1512, 1518, 1627, 1649, 3038, 3047, 3088, 3119, 3121, 3123, 3174, 3195, 3198, 3198, 3213, 3590
Zero-point energy: 128.3 kcal/mol
Entropy at 298.15 K (vibrations below 60 cm^-1 counted as 60): 499.3 J/(mol K)
Rotational constants (GHz): 0.727, 0.447, 0.349

## CCc1cccc(S(=O)(=O)NCS(C)(=O)=O)c1, C10H15NO4S2

Frequencies (harmonic, cm-1): 13, 24, 27, 38, 68, 106, 124, 158, 172, 180, 195, 231, 273, 288, 294, 312, 321, 341, 355, 422, 448, 462, 493, 512, 521, 548, 594, 626, 636, 703, 713, 715, 785, 793, 813, 856, 882, 923, 942, 947, 975, 994, 1004, 1006, 1015, 1072, 1093, 1112, 1127, 1134, 1176, 1186, 1200, 1214, 1247, 1273, 1319, 1328, 1341, 1355, 1361, 1378, 1401, 1416, 1446, 1458, 1464, 1465, 1477, 1496, 1505, 1512, 1518, 1625, 1647, 3037, 3039, 3048, 3065, 3089, 3120, 3123, 3140, 3172, 3177, 3182, 3186, 3200, 3215, 3557
Zero-point energy: 158.0 kcal/mol
Entropy at 298.15 K (vibrations below 60 cm^-1 counted as 60): 567.2 J/(mol K)
Rotational constants (GHz): 0.739, 0.190, 0.182

## CN(C)CNS(=O)(=O)c1cccc(S(C)(=O)=O)c1, C10H16N2O4S2

Frequencies (harmonic, cm-1): 19, 26, 28, 37, 96, 100, 105, 119, 192, 204, 209, 225, 245, 251, 263, 272, 315, 317, 334, 360, 399, 413, 432, 438, 460, 466, 486, 534, 546, 585, 605, 616, 682, 700, 767, 807, 824, 850, 859, 935, 962, 976, 978, 1004, 1014, 1014, 1035, 1074, 1089, 1104, 1109, 1122, 1142, 1183, 1188, 1192, 1211, 1224, 1301, 1332, 1334, 1353, 1367, 1382, 1401, 1408, 1442, 1444, 1453, 1459, 1462, 1468, 1485, 1487, 1501, 1501, 1513, 1529, 1624, 1631, 2965, 2991, 3059, 3067, 3075, 3090, 3123, 3134, 3136, 3165, 3176, 3198, 3209, 3210, 3217, 3606
Zero-point energy: 168.7 kcal/mol
Entropy at 298.15 K (vibrations below 60 cm^-1 counted as 60): 585.2 J/(mol K)
Rotational constants (GHz): 0.578, 0.197, 0.170